Calculated bonds broken and formed (isolated molecules, 298.15 K, bond dissociation enthalpies in kcal/mol, from a machine-learned potential, ±0.6 kcal/mol)

N#Cc1ccc2ccc(N)nc2c1 + C -> CN + N#Cc1ccc2cccnc2c1
Broken: N-C in N#Cc1ccc2ccc(N)nc2c1 106.4, C-H in C 104.7
Formed: N-C in CN 84.2, C-H in N#Cc1ccc2cccnc2c1 106.7
ΔH = 211.1 - 190.9 = 20.2 kcal/mol

CCNC(=O)C(N)C(C)(C)C + C -> CN + CCNC(=O)CC(C)(C)C
Broken: N-C in CCNC(=O)C(N)C(C)(C)C 82.5, C-H in C 104.7
Formed: N-C in CN 84.2, C-H in CCNC(=O)CC(C)(C)C 95.3
ΔH = 187.2 - 179.5 = 7.7 kcal/mol

COC(=O)c1ccc(C(N)=O)s1 + F -> NC(=O)c1ccc(F)s1 + COC=O
Broken: C-C in COC(=O)c1ccc(C(N)=O)s1 111.8, F-H in F 136.3
Formed: C-F in NC(=O)c1ccc(F)s1 124.2, C-H in COC=O 99.4
ΔH = 248.1 - 223.6 = 24.5 kcal/mol

CSC1CCNCC1 + O -> OC1CCNCC1 + CS
Broken: C-S in CSC1CCNCC1 72.2, O-H in O 118.6
Formed: C-O in OC1CCNCC1 95.9, S-H in CS 86.1
ΔH = 190.8 - 182.0 = 8.8 kcal/mol